Geometry, calculated (gas phase, Å, at the energy minimum):

35
C13H18N2O2
H 1.669 -2.383 0.483
H -0.502 -3.593 0.328
H -2.863 0.140 -1.618
C -0.373 1.796 -0.162
C 0.808 -1.920 -0.002
C 3.341 0.010 0.531
H 0.894 -2.110 -1.076
C -0.489 -2.520 0.523
N 4.548 -0.380 2.339
H -2.994 2.039 0.767
C 4.646 0.290 0.287
C -2.882 0.339 -0.541
H -0.323 0.123 -1.502
H -2.620 -2.260 0.285
N 5.333 0.026 1.446
O 3.230 -0.411 1.794
H -1.696 -2.047 -1.193
C -2.883 1.845 -0.305
C -0.374 0.289 -0.419
C 0.833 -0.396 0.218
H -0.532 -2.392 1.608
H 0.826 -0.210 1.297
H -1.520 2.367 -1.882
C -1.584 2.472 -0.796
O 2.284 0.519 -1.472
C 2.139 0.104 -0.342
H -3.739 2.305 -0.800
C -1.694 -1.844 -0.117
C -1.674 -0.336 0.100
H 0.545 2.242 -0.545
H -0.390 1.965 0.921
H 5.124 0.649 -0.604
H -1.572 3.541 -0.579
H -1.716 -0.149 1.182
H -3.800 -0.110 -0.154

Structure: O=C(c1cnno1)[C@@H]1CCC[C@@H]2CCCC[C@H]21

35
C13H18N2O2
H -3.056 0.930 0.933
C -2.902 0.033 -1.030
H -1.060 2.219 -0.998
H 0.967 2.497 1.263
C 2.163 -1.709 1.407
C -0.545 -0.489 -1.733
C -2.001 -0.940 -1.782
H -0.436 0.450 -2.281
H -1.408 2.751 0.635
H 1.949 -0.511 -0.966
H -0.167 -1.303 0.183
H -2.328 -1.043 -2.818
H -2.535 -0.746 0.930
H 1.446 1.715 -1.640
H 0.096 -1.221 -2.231
C 1.623 1.584 -0.570
N 2.539 -3.686 2.278
H 2.665 1.849 -0.385
C 1.415 0.106 -0.235
H -3.932 -0.326 -1.036
C 2.002 -0.257 1.106
H 0.840 3.538 -0.145
O 1.953 -2.634 0.465
C -0.964 0.654 0.497
H 2.786 -1.937 3.512
C -0.759 2.099 0.046
H -2.905 0.997 -1.545
H -0.662 0.607 1.550
C -0.072 -0.319 -0.289
H -2.081 -1.930 -1.324
C 2.532 -2.339 2.550
C -2.426 0.209 0.409
C 0.697 2.516 0.207
O 2.353 0.533 1.954
N 2.212 -3.896 1.084

Structure: O=C(c1cnno1)[C@@H]1CCC[C@H]2CCCC[C@H]21

45
C16H21N3O5
H 0.529 -2.712 3.866
C 0.509 -3.548 1.863
H 3.114 -4.022 0.316
H -0.580 -3.540 1.804
C -1.220 0.383 -0.129
O -3.781 0.770 -1.157
H 1.278 2.571 -1.877
H 4.123 -2.875 2.205
C 0.583 2.038 -1.229
C 1.110 -3.200 0.506
C -0.856 2.476 -1.460
H 0.871 2.263 -0.198
H 0.818 -4.544 2.189
H -1.697 2.386 0.522
H -1.173 2.165 -2.457
H 4.002 -0.610 1.558
C 3.245 -1.809 -0.029
O -5.438 4.595 -1.418
N -4.389 5.299 -0.817
C -5.109 3.309 -1.490
C 2.434 -1.146 -1.118
H 1.816 0.144 0.283
C 0.705 0.538 -1.491
O 2.377 -2.619 3.094
C 2.634 -3.091 0.600
C 0.970 -2.533 2.889
C -3.191 1.789 -0.863
O -0.530 -0.126 -1.253
O 2.390 -1.606 -2.243
H 0.677 -2.252 0.181
C -1.747 1.798 -0.400
H -2.045 -0.300 0.054
N 1.772 -0.026 -0.712
H -0.946 3.560 -1.413
H -0.569 0.388 0.753
H -5.830 2.643 -1.930
H 4.252 -1.989 -0.410
C -3.475 4.403 -0.561
C -3.870 3.096 -0.967
H 0.704 -1.521 2.565
H 0.840 -3.933 -0.252
N 3.195 -1.167 1.306
H -2.564 4.724 -0.084
H 0.929 0.330 -2.534
C 3.134 -2.499 1.938

Structure: O=C(c1cnoc1)[C@@H]1CC[C@@H](NC(=O)[C@H]2N[C@H]3OCCC[C@@H]23)OC1

30
C12H11N3O3S
C -0.061 -0.733 -0.919
C -0.721 -1.651 2.075
C -0.283 -0.525 1.419
C -1.937 0.064 -2.472
H 2.373 -0.812 0.152
C 1.202 1.532 1.417
H 0.481 1.914 0.695
N 0.724 -1.099 3.910
O -0.790 -0.190 0.186
C -0.176 -1.891 3.334
H -0.466 -2.756 3.914
H -1.455 -2.309 1.632
O -1.104 -2.126 -2.532
C -1.061 -1.021 -2.035
C 2.512 0.163 -0.317
H -1.545 1.892 -1.243
O -2.969 2.005 -2.714
C -2.045 1.346 -2.023
H 0.391 -1.684 -0.633
H 1.345 2.280 2.195
N -3.520 1.142 -3.677
S 1.225 0.347 -1.588
H 2.856 2.209 0.237
C 0.655 0.295 2.059
N 1.131 -0.007 3.269
H 3.291 1.027 1.466
H -3.148 -0.830 -4.150
C 2.539 1.282 0.717
H 3.458 0.128 -0.856
C -2.902 0.007 -3.519

Structure: O=C(c1cnoc1)[C@@H]1Oc2ccnnc2CCCS1

28
C6H6B2N6O8
N -1.473 0.375 1.304
N 3.143 -1.990 -2.881
O -2.018 -1.323 -0.154
O -0.825 2.349 0.066
H -0.633 3.286 0.137
N 1.461 -0.317 1.374
H 2.439 -1.981 -0.956
O -2.197 0.469 3.606
C 2.269 -1.662 -1.971
H -1.483 2.118 3.158
N 1.937 1.043 -0.320
O -1.211 2.598 2.367
C -1.278 -0.435 0.193
O -1.048 -0.177 -2.575
H -2.865 -1.743 1.452
B -1.156 1.815 1.270
C -0.064 -0.416 -1.932
B -2.211 -0.227 2.426
C 1.493 -0.855 -3.841
C 1.077 0.185 0.144
C 1.179 -0.927 -2.521
H 0.991 -0.408 -4.680
N -0.059 -0.238 -0.513
O 2.908 1.075 0.623
H -2.714 0.026 4.281
N 2.552 0.226 1.668
O -2.863 -1.401 2.357
O 2.649 -1.464 -4.080

Structure: O=C(c1cnoc1)N(C(=O)N(B(O)O)B(O)O)c1nnon1

44
C17H23NO2S
C 1.055 2.048 -3.127
C -0.917 -4.366 1.999
H -2.222 0.294 -1.014
H 0.823 -5.180 0.974
H 2.330 0.729 0.311
H 1.012 -0.132 -1.481
H 0.099 2.996 2.247
H -0.797 1.107 -2.571
H 1.418 1.147 -3.631
H 0.943 3.416 -0.028
S -1.518 -5.910 1.246
H -1.202 -1.141 -1.241
C 1.408 2.625 0.566
H 0.922 1.446 2.295
H 3.287 1.011 -1.858
O -3.485 -0.588 0.924
C 0.131 -5.380 1.779
C 0.639 0.775 -0.990
C -0.350 0.323 0.093
C 0.016 1.648 -2.083
H 0.595 2.676 -3.892
H 2.291 3.066 1.035
N -4.063 -1.388 1.923
C -2.101 -2.282 1.226
C -0.785 1.476 0.994
H 0.185 -0.404 0.714
H 1.896 3.718 -2.066
H -1.462 1.108 1.768
H 3.685 2.436 -0.913
H -1.271 -4.201 3.008
C -1.556 -0.409 -0.514
C -3.233 -2.380 2.085
O -0.089 -2.996 0.245
H 2.986 3.011 -3.239
C 0.422 2.156 1.630
H -3.478 -3.144 2.805
C -0.959 -3.182 1.075
H -1.353 2.206 0.409
C -2.334 -1.130 0.522
H -0.424 2.550 -1.650
C 2.235 2.768 -2.486
H 0.519 -5.898 2.642
C 1.845 1.470 -0.336
C 2.860 1.905 -1.393

Structure: O=C(c1cnoc1C[C@@H]1CCC[C@@H]2CCCC[C@@H]21)[C@@H]1CS1